## Bonds broken and formed (calculated, isolated molecules, 298.15 K, bond dissociation enthalpies in kJ/mol, ±2 kJ/mol)

CC(=O)Oc1ccc(Cl)[nH]1 + ClCl -> CC(=O)Oc1[nH]c(Cl)cc1Cl + Cl; broken C-H in CC(=O)Oc1ccc(Cl)[nH]1 506.0, Cl-Cl in ClCl 242.0; formed C-Cl in CC(=O)Oc1[nH]c(Cl)cc1Cl 424.6, H-Cl in Cl 431.1; ΔH 748.0 - 855.7 = -107.7 kJ/mol

CS(=O)CC(=O)N=[N+]=[N-] + CCl -> CC(=O)N=[N+]=[N-] + CS(=O)CCl; broken C-C in CS(=O)CC(=O)N=[N+]=[N-] 364.8, C-Cl in CCl 349.7; formed C-C in CC(=O)N=[N+]=[N-] 380.0, C-Cl in CS(=O)CCl 341.0; ΔH 714.5 - 721.0 = -6.5 kJ/mol